Computed geometry of N#Cc1cccc(C(=O)NCCl)c1, C9H7ClN2O (isolated molecules, Å, at the energy minimum)

Rotational constants (GHz): 1.176, 0.360, 0.287

20
N#Cc1cccc(C(=O)NCCl)c1 C9H7ClN2O
N -2.5764 -2.7141 -2.5529
C -1.8557 -1.8544 -2.2655
C -0.9595 -0.7945 -1.9023
C -0.4275 0.0373 -2.8874
C 0.4219 1.0741 -2.5221
C 0.7401 1.2778 -1.1867
C 0.2243 0.4352 -0.2022
C 0.5944 0.7318 1.2171
O 0.9218 1.8467 1.5695
N 0.5780 -0.3341 2.0777
C 0.7119 -0.1404 3.4753
Cl -0.8848 0.0073 4.3000
C -0.6339 -0.5991 -0.5588
H -0.6885 -0.1275 -3.9222
H 0.8301 1.7250 -3.2808
H 1.3828 2.0904 -0.8806
H 0.2625 -1.2278 1.7479
H 1.2094 -0.9832 3.9384
H 1.2420 0.7867 3.6520
H -1.0928 -1.2372 0.1837